Bond strengths, calculated (gas phase, 298.15 K, ±1.9 kJ/mol)

**CC(C)(CO)CF**

bond: radicals formed, bond dissociation enthalpy (kJ/mol)
C-F: [CH2]C(C)(C)CO + [F], 476
O-H: CC(C)(C[O])CF + [H], 437
C-H: [CH2]C(C)(CO)CF + [H], 428
C-H: CC(C)([CH]F)CO + [H], 421
C-O: [CH2]C(C)(C)CF + [OH], 399
C-H: CC(C)([CH]O)CF + [H], 396
C-C: C[C](C)CO + [CH2]F, 378
C-C: [CH3] + C[C](CO)CF, 371
C-C: C[C](C)CF + [CH2]O, 355

**CC(C)(CO)CO**

O-H: CC(C)(C[O])CO + [H], 442
C-H: [CH2]C(C)(CO)CO + [H], 425
C-H: CC(C)([CH]O)CO + [H], 403
C-O: [CH2]C(C)(C)CO + [OH], 401
C-C: [CH3] + C[C](CO)CO, 373
C-C: C[C](C)CO + [CH2]O, 360

**CC(C)(CS)C(=O)O**

O-H: CC(C)(CS)C([O])=O + [H], 457
C-O: CC(C)([C]=O)CS + [OH], 456
C-H: [CH2]C(C)(CS)C(=O)O + [H], 428
C-H: CC(C)([CH]S)C(=O)O + [H], 396
C-C: C[C](C)CS + O=[C]O, 368
S-H: CC(C)(C[S])C(=O)O + [H], 366
C-C: [CH3] + C[C](CS)C(=O)O, 332
C-S: [CH2]C(C)(C)C(=O)O + [SH], 318
C-C: C[C](C)C(=O)O + [CH2]S, 309

**CC(C)(CS)C(F)(F)F**

C-F: CC(C)(CS)[C](F)F + [F], 532
C-H: [CH2]C(C)(CS)C(F)(F)F + [H], 432
C-C: C[C](C)CS + F[C](F)F, 401
C-H: CC(C)([CH]S)C(F)(F)F + [H], 398
C-C: [CH3] + C[C](CS)C(F)(F)F, 368
S-H: CC(C)(C[S])C(F)(F)F + [H], 362
C-C: C[C](C)C(F)(F)F + [CH2]S, 341
C-S: [CH2]C(C)(C)C(F)(F)F + [SH], 313

**CC(C)(CS)C(N)=O**

N-H: CC(C)(CS)C([NH])=O + [H], 468
C-H: [CH2]C(C)(CS)C(N)=O + [H], 428
C-N: CC(C)([C]=O)CS + [NH2], 413
C-H: CC(C)([CH]S)C(N)=O + [H], 394
S-H: CC(C)(C[S])C(N)=O + [H], 367
C-C: C[C](C)CS + N[C]=O, 348
C-C: [CH3] + C[C](CS)C(N)=O, 338
C-C: C[C](C)C(N)=O + [CH2]S, 317
C-S: [CH2]C(C)(C)C(N)=O + [SH], 316

**CC(C)(Cl)CBr**

C-H: [CH2]C(C)(Cl)CBr + [H], 426
C-H: CC(C)(Cl)[CH]Br + [H], 415
C-C: C[C](C)Cl + [CH2]Br, 364
C-C: [CH3] + C[C](Cl)CBr, 357
C-Cl: C[C](C)CBr + [Cl], 335
C-Br: [CH2]C(C)(C)Cl + [Br], 295